Computed electron affinities of radicals (gas phase, 298.15 K, ±0.02 eV)

| radical | anion | electron affinity (eV) |
| --- | --- | --- |
| FCCCC[S] | FCCCC[S-] | 2.190 |
| N#C[CH]CCC(F)(F)F | N#C[CH-]CCC(F)(F)F | 1.796 |
| N#C[CH]CCC1CC1 | N#C[CH-]CCC1CC1 | 1.428 |
| N#C[CH]CCCC1CC1 | N#C[CH-]CCCC1CC1 | 1.451 |
| N#C[CH]CCCCCO | N#C[CH-]CCCCCO | 1.818 |
| N#CCCCCCC[O] | N#CCCCCCC[O-] | 2.402 |
| N#C[CH]CCCCN | N#C[CH-]CCCCN | 1.446 |
| N#CCCCCC[NH] | N#CCCCCC[NH-] | 1.239 |
| N#C[CH]CCCS | N#C[CH-]CCCS | 1.588 |
| N#CCCCC[S] | N#CCCCC[S-] | 2.432 |
| N#C[CH]CCC[N+](=O)[O-] | N#C[CH-]CCC[N+](=O)[O-] | 1.883 |
| N#C[CH]CCF | N#C[CH-]CCF | 1.699 |